Computed bond dissociation enthalpies of CC(=S)Oc1ccccc1 (isolated molecules, 298.15 K, ±0.02 eV):

bond: radicals formed | bond dissociation enthalpy (eV)
C-H: CC(=S)Oc1[c]cccc1 + [H] | 4.972
C-H: CC(=S)Oc1cc[c]cc1 + [H] | 4.915
C-H: CC(=S)Oc1c[c]ccc1 + [H] | 4.897
C-H: [CH2]C(=S)Oc1ccccc1 + [H] | 3.937
C-C: [CH3] + S=[C]Oc1ccccc1 | 3.887
C-O: CC([O])=S + [c]1ccccc1 | 3.256
C-O: C[C]=S + [O]c1ccccc1 | 3.092